Calculated positions (bohr) and forces (hartree/bohr, ±0.00018), one bond to hydrogen stretched or pressed. Atoms in the order of the SMILES, hydrogens last

molecule,bond,relaxed length (bohr),length (bohr),"force on H, away from its neighbour (hartree/bohr)",energy above the relaxed shape (hartree)
C=C[C@H]1C=C[C@@H](CCO)C=C1,C10–H24,2.047,2.252,-0.0526,0.0059
C=CO[C@@H](/C=C/CC(C)=O)OC(C)=O,C7–H22,2.062,1.814,0.1240,0.0136
C=C(S)CO/C=C\c1ccncc1,C12–H23,2.045,2.249,-0.0532,0.0060
C=C[C@@H](O/C=C/S)C(F)F,S7–H17,2.532,3.294,-0.0713,0.0395

C=C[C@H]1C=C[C@@H](CCO)C=C1:

25
positions, forces
C 0.019 0.763 -6.808 0.0007 -0.0003 -0.0004
C -0.140 0.627 -4.300 -0.0006 0.0004 0.0002
C 1.752 -0.705 -2.635 -0.0001 0.0007 0.0008
C 2.962 1.145 -0.848 -0.0005 -0.0005 0.0003
C 2.703 1.051 1.656 -0.0001 -0.0005 -0.0008
C 1.190 -0.913 3.032 -0.0007 -0.0012 0.0012
C -0.949 0.308 4.590 -0.0001 0.0000 0.0004
C -2.897 1.745 3.041 0.0002 0.0003 -0.0001
O -4.560 0.151 1.668 -0.0004 0.0003 0.0001
C 0.234 -2.917 1.268 -0.0226 -0.0377 0.0203
C 0.494 -2.836 -1.240 -0.0015 -0.0027 0.0002
H -1.393 1.743 -7.910 0.0001 -0.0001 0.0000
H 1.575 -0.103 -7.819 -0.0005 0.0002 0.0003
H -1.715 1.513 -3.325 0.0003 -0.0002 -0.0001
H 3.208 -1.492 -3.875 0.0002 -0.0001 -0.0002
H 4.063 2.642 -1.703 0.0004 0.0004 -0.0001
H 3.610 2.479 2.812 0.0000 0.0000 0.0001
H 2.435 -1.837 4.406 -0.0001 0.0001 -0.0001
H -0.093 1.620 5.938 0.0000 0.0000 -0.0002
H -1.919 -1.148 5.684 0.0001 0.0000 -0.0001
H -1.943 3.074 1.772 -0.0002 -0.0001 0.0002
H -4.099 2.840 4.301 0.0001 0.0000 -0.0001
H -3.552 -0.878 0.563 0.0002 -0.0004 0.0000
H -0.825 -4.667 2.211 0.0247 0.0409 -0.0221
H -0.258 -4.356 -2.389 0.0002 0.0005 0.0002

C=CO[C@@H](/C=C/CC(C)=O)OC(C)=O:

28
positions, forces
C -3.191 -3.043 7.695 0.0005 0.0000 -0.0003
C -1.604 -2.766 5.771 -0.0001 -0.0004 0.0007
O -2.315 -1.505 3.624 0.0001 0.0003 -0.0004
C -0.345 -0.858 1.991 -0.0003 0.0003 0.0001
C -1.458 -0.128 -0.483 -0.0003 0.0002 -0.0002
C -0.665 -1.119 -2.652 0.0020 -0.0019 -0.0009
C -1.720 -0.413 -5.170 0.0827 -0.0836 -0.0103
C 0.284 0.480 -7.022 0.0012 -0.0017 0.0002
C -0.681 1.551 -9.478 -0.0003 -0.0004 0.0000
O 2.515 0.324 -6.554 0.0006 0.0002 -0.0004
O 0.945 1.317 2.979 0.0003 0.0000 0.0000
C 3.196 0.926 4.135 -0.0005 0.0000 -0.0001
C 4.308 3.385 4.980 -0.0006 0.0003 -0.0003
O 4.142 -1.122 4.421 0.0002 -0.0001 0.0000
H -2.598 -4.106 9.327 0.0000 -0.0001 0.0001
H -5.063 -2.237 7.652 -0.0003 0.0001 -0.0001
H 0.296 -3.524 5.756 0.0000 0.0001 0.0000
H 1.016 -2.391 1.820 0.0001 -0.0001 0.0000
H -2.947 1.276 -0.418 -0.0001 0.0001 0.0002
H 0.853 -2.493 -2.644 -0.0003 0.0002 0.0003
H -2.647 -2.040 -6.051 0.0015 -0.0015 -0.0002
H -2.996 0.867 -5.012 -0.0870 0.0877 0.0111
H -1.700 3.303 -9.108 -0.0001 0.0002 0.0000
H 0.889 1.919 -10.745 -0.0001 0.0001 0.0001
H -2.012 0.245 -10.354 0.0002 0.0002 0.0000
H 4.598 4.598 3.346 0.0000 0.0000 -0.0001
H 2.992 4.338 6.240 -0.0001 -0.0001 0.0000
H 6.085 3.040 5.933 0.0006 -0.0002 0.0004

C=C(S)CO/C=C\c1ccncc1:

24
positions, forces
C 5.148 1.989 -5.575 0.0004 -0.0003 0.0000
C 3.807 2.545 -3.512 -0.0003 0.0002 0.0002
S 1.091 4.462 -3.689 0.0002 -0.0002 0.0001
C 4.640 1.734 -0.923 -0.0002 -0.0001 -0.0001
O 2.648 0.569 0.468 -0.0001 -0.0005 -0.0002
C 1.952 -1.734 -0.426 -0.0009 0.0006 0.0008
C -0.243 -2.853 0.152 0.0010 0.0003 -0.0004
C -2.324 -1.873 1.672 -0.0012 0.0001 0.0008
C -4.583 -3.243 1.769 0.0005 0.0005 0.0000
C -6.600 -2.337 3.174 0.0005 -0.0004 -0.0005
N -6.543 -0.182 4.489 0.0023 0.0031 0.0011
C -4.378 1.115 4.409 -0.0013 0.0405 0.0258
C -2.248 0.375 3.064 -0.0001 0.0015 0.0009
H 4.576 2.615 -7.432 0.0000 0.0000 -0.0001
H 6.883 0.919 -5.415 -0.0002 0.0002 0.0000
H -0.035 3.491 -1.641 0.0000 0.0000 -0.0001
H 5.190 3.363 0.203 0.0000 0.0002 0.0000
H 6.238 0.438 -1.082 0.0002 -0.0001 0.0000
H 3.313 -2.653 -1.648 0.0004 -0.0003 -0.0004
H -0.509 -4.710 -0.658 -0.0002 -0.0002 -0.0001
H -4.763 -5.002 0.745 -0.0001 -0.0002 -0.0001
H -8.352 -3.390 3.249 0.0000 0.0001 0.0001
H -4.336 3.027 5.593 -0.0008 -0.0452 -0.0280
H -0.563 1.517 3.120 0.0001 0.0001 0.0000

C=C[C@@H](O/C=C/S)C(F)F:

18
positions, forces
C -1.586 -1.293 3.852 -0.0004 0.0001 -0.0004
C -2.193 -0.416 1.577 0.0000 0.0000 0.0002
C -0.606 1.438 0.144 -0.0003 -0.0002 0.0008
O -0.488 0.828 -2.467 0.0003 -0.0012 -0.0006
C 1.053 -1.088 -3.169 -0.0010 0.0017 -0.0015
C 2.475 -2.552 -1.680 0.0031 -0.0053 -0.0005
S 4.160 -5.082 -3.048 0.0629 0.0306 0.0122
C -1.753 4.069 0.191 -0.0005 0.0006 0.0004
F -1.984 4.839 2.621 0.0000 -0.0003 -0.0005
F -0.187 5.711 -0.982 0.0001 0.0000 -0.0001
H -2.809 -2.586 4.850 0.0000 0.0000 0.0000
H 0.146 -0.729 4.779 0.0003 0.0000 0.0001
H -3.928 -0.991 0.654 -0.0002 0.0000 0.0000
H 1.292 1.584 0.946 0.0002 0.0000 0.0000
H 1.017 -1.343 -5.195 0.0003 0.0002 -0.0001
H 2.491 -2.380 0.350 0.0003 0.0000 0.0002
H 7.197 -3.889 -2.600 -0.0656 -0.0261 -0.0102
H -3.597 4.158 -0.721 0.0004 -0.0001 0.0001